**Geometry of C[Si](C)(C)/C=C\C=N/c1ccc([N+](=O)[O-])cc1, C12H16N2O2Si, computed (gas phase, Å, at the energy minimum)**

33
C[Si](C)(C)/C=C\C=N/c1ccc([N+](=O)[O-])cc1 C12H16N2O2Si
H 1.239 3.324 -3.973
H -2.928 0.861 3.028
H 3.456 -0.239 -3.197
Si -1.361 -1.036 2.766
C -0.914 -0.199 -0.431
C -3.000 -0.151 2.628
C 2.437 1.588 -3.632
H -3.349 -0.076 1.598
H -0.533 -3.288 2.162
N -0.873 -0.029 -1.698
H -0.743 -0.108 4.980
C 0.265 0.529 -2.302
C -1.489 -2.769 2.082
O 3.476 3.276 -4.804
H -0.742 2.354 -2.798
H -1.786 -2.779 1.033
H -2.229 -3.344 2.641
H -1.813 -0.675 -0.047
O 4.597 1.463 -4.421
H -3.763 -0.683 3.200
H 1.491 -1.205 -1.994
C 1.444 -0.213 -2.421
H 0.120 -1.614 4.666
H -1.573 -1.653 5.151
C -0.014 -0.079 1.863
C 0.183 1.800 -2.874
C 1.276 2.341 -3.532
H 0.944 0.755 0.169
C -0.840 -1.108 4.555
C 2.537 0.315 -3.090
C 0.093 0.201 0.549
N 3.589 2.150 -4.338
H 0.802 0.291 2.481

Rotational constants (GHz): 1.207, 0.138, 0.134